Reaction enthalpies from bond strengths (computed, isolated molecules, 298.15 K, bond dissociation enthalpies in kcal/mol, ±0.5 kcal/mol)

C#CCCOCC=O + hydrogen fluoride, F → C#CCCF + O=CCO; broken C-O in C#CCCOCC=O 86.9, F-H in hydrogen fluoride, F 136.3; formed C-F in C#CCCF 113.4, O-H in O=CCO 108.6; ΔH 223.2 - 222.0 = 1.2 kcal/mol

C#CCOCBr + water, O → OOCBr + propyne, C#CC; broken O-C in C#CCOCBr 72.6, O-H in water, O 118.6; formed O-O in OOCBr 43.9, C-H in propyne, C#CC 91.5; ΔH 191.2 - 135.4 = 55.8 kcal/mol

C#CCOCC#N + methane, C → propyne, C#CC + COCC#N; broken C-C in C#CCOCC#N 121.1, C-H in methane, C 104.7; formed C-C in propyne, C#CC 126.2, C-H in COCC#N 98.0; ΔH 225.8 - 224.2 = 1.6 kcal/mol